A distorted molecule: computed positions (Å), relaxed positions (Å), forces (eV/Å, ±0.009) and work on the way back, half of force times distance (eV); atoms in the order of the SMILES, hydrogens last

## C#C/C=C\[C@H](F)C=O

atom	x (Å)	y (Å)	z (Å)	x0 (Å)	y0 (Å)	z0 (Å)	Fx (eV/Å)	Fy (eV/Å)	Fz (eV/Å)	work (eV)
C1	2.37	1.50	0.36	2.42	1.52	0.36	15.80	1.55	6.36	0.41
C2	1.36	1.37	-0.05	1.31	1.44	-0.12	-16.40	-1.55	-7.08	0.60
C3	-0.01	1.36	-0.72	0.02	1.37	-0.71	0.04	-0.08	0.12	0.00
C4	-0.90	0.32	-0.76	-0.74	0.27	-0.74	14.70	-1.45	6.76	1.28
C5	-0.40	-1.13	-0.22	-0.32	-1.03	-0.15	0.60	4.76	1.82	0.33
F6	-0.44	-2.08	-1.22	-0.38	-2.04	-1.11	-0.09	0.54	1.61	0.10
C7	-1.21	-1.42	1.07	-1.22	-1.47	1.00	-2.76	-3.13	-1.81	0.16
O8	-1.73	-0.70	1.91	-1.62	-0.72	1.84	1.67	-0.69	-1.31	0.14
H9	3.42	1.56	0.76	3.38	1.60	0.79	-1.95	-0.03	-0.69	0.03
H10	-0.30	2.33	-1.25	-0.36	2.29	-1.15	0.47	-1.24	1.02	0.06
H11	-1.67	0.34	-1.19	-1.72	0.30	-1.21	-11.55	0.52	-6.36	0.34
H12	0.62	-0.91	0.30	0.70	-0.98	0.22	-1.01	-0.86	-1.79	0.06
H13	-1.52	-2.57	0.90	-1.46	-2.55	1.00	0.48	1.65	1.34	0.10

Sum of the work: 3.61 eV. Energy above the relaxed shape: 3.28 eV